## Geometry (computed, isolated molecules, Å, at the energy minimum)

### CNc1c(C(F)F)cc(B(O)O)c(Cl)c1F, C8H8BClF3NO2

24
CNc1c(C(F)F)cc(B(O)O)c(Cl)c1F C8H8BClF3NO2
C 2.1540 2.5344 -1.2460
N 0.8018 2.2158 -0.8055
C 0.4397 1.0029 -0.2853
C -0.8681 0.4883 -0.4211
C -1.9049 1.2173 -1.2057
F -2.1037 2.4804 -0.7243
F -1.5176 1.3813 -2.5072
C -1.2213 -0.7204 0.1514
C -0.3349 -1.5193 0.8836
B -0.8801 -2.8738 1.4565
O -2.1869 -3.1554 1.1809
O -0.1786 -3.7771 2.1900
C 0.9554 -1.0005 1.0171
Cl 2.1954 -1.8251 1.9087
C 1.3234 0.2153 0.4623
F 2.5651 0.6718 0.6821
H 2.7976 2.7864 -0.4093
H 2.6064 1.7126 -1.8022
H 2.0864 3.3977 -1.9016
H 0.0818 2.6545 -1.3497
H -2.8620 0.7013 -1.2033
H -2.2327 -1.0815 0.0201
H -2.4462 -3.9968 1.5618
H 0.7298 -3.5103 2.3469

Rotational constants (GHz): 0.634, 0.347, 0.235

### CNc1c(C(N)=O)cn(CF)c1NCc1cccnc1, C13H16FN5O

36
CNc1c(C(N)=O)cn(CF)c1NCc1cccnc1 C13H16FN5O
C 0.8692 -2.5472 2.1133
N -0.2733 -1.8152 1.5879
C -0.0810 -0.4610 1.3191
C -0.9619 0.5996 1.7123
C -2.1578 0.4201 2.5382
N -2.7886 1.5558 2.9638
O -2.5946 -0.6900 2.8196
C -0.4593 1.7680 1.1777
N 0.6727 1.4733 0.4896
C 1.5018 2.4137 -0.1722
F 2.4747 2.8963 0.6875
C 0.9319 0.1047 0.5769
N 1.9649 -0.4478 -0.1960
C 1.5004 -1.4247 -1.1948
C 0.5444 -0.7530 -2.1361
C -0.8314 -0.8494 -1.9626
C -1.6644 -0.1404 -2.8190
C -1.0885 0.6419 -3.8117
N 0.2316 0.7496 -3.9968
C 1.0142 0.0584 -3.1674
H 1.6315 -2.6775 1.3456
H 0.5377 -3.5373 2.4162
H 1.3324 -2.0509 2.9722
H -1.0986 -1.9186 2.1646
H -2.2790 2.4181 3.0060
H -3.5129 1.4176 3.6461
H -0.8218 2.7807 1.2242
H 0.9011 3.2590 -0.4971
H 2.0041 1.9258 -1.0006
H 2.7165 -0.8217 0.3658
H 1.0033 -2.2852 -0.7358
H 2.3793 -1.7795 -1.7331
H -1.2328 -1.4612 -1.1641
H -2.7390 -0.1865 -2.7187
H -1.7096 1.2093 -4.4927
H 2.0828 0.1555 -3.3277

Rotational constants (GHz): 0.432, 0.260, 0.246

### CNc1c(C(N)=O)cnn1C(F)F, C6H8F2N4O

21
CNc1c(C(N)=O)cnn1C(F)F C6H8F2N4O
C -0.3372 -2.1451 -1.4793
N -0.5698 -0.7640 -1.0992
C 0.0645 -0.0835 -0.1259
C -0.4153 1.0489 0.5397
C -1.7363 1.6075 0.2990
N -2.0968 2.6907 1.0410
O -2.5122 1.1124 -0.5177
C 0.6247 1.4224 1.4211
N 1.6651 0.6273 1.3431
N 1.3130 -0.3076 0.3862
C 2.3266 -1.2347 0.0505
F 1.9592 -2.5043 0.3353
F 2.5924 -1.2044 -1.2742
H -0.3819 -2.8211 -0.6254
H -1.1172 -2.4195 -2.1825
H 0.6222 -2.2644 -1.9731
H -1.5058 -0.3907 -1.2159
H -2.9472 3.1539 0.7779
H -1.4151 3.2077 1.5617
H 0.6543 2.2422 2.1206
H 3.2129 -0.9737 0.6171

Rotational constants (GHz): 1.505, 0.560, 0.442

### CNc1c([C@H](O)N(C)C)ccc(OC)c1F, C11H17FN2O2

33
CNc1c([C@H](O)N(C)C)ccc(OC)c1F C11H17FN2O2
C -1.7570 -0.5703 -2.6866
N -0.9974 -0.9170 -1.4948
C -0.9198 -0.0895 -0.3842
C 0.0797 -0.3452 0.5889
C 0.9905 -1.5327 0.3977
O 1.7943 -1.6765 1.5633
N 1.7669 -1.4231 -0.8267
C 2.5183 -2.6369 -1.0989
C 2.6388 -0.2554 -0.8537
C 0.1691 0.4495 1.7164
C -0.7054 1.5111 1.9421
C -1.7074 1.7611 1.0156
O -2.6382 2.7421 1.1084
C -2.5593 3.5738 2.2494
C -1.7986 0.9574 -0.1227
F -2.8048 1.2305 -0.9767
H -1.5166 0.4209 -3.0773
H -1.5188 -1.3106 -3.4467
H -2.8243 -0.6120 -2.4953
H -0.0719 -1.2680 -1.7108
H 0.3703 -2.4280 0.2750
H 2.1065 -2.5816 1.5985
H 1.8486 -3.4967 -1.0719
H 3.3364 -2.8001 -0.3846
H 2.9560 -2.5758 -2.0938
H 3.1002 -0.1856 -1.8372
H 2.0528 0.6435 -0.6777
H 3.4292 -0.3119 -0.0975
H 0.9327 0.2263 2.4448
H -0.6072 2.1105 2.8324
H -1.6041 4.0998 2.2883
H -3.3659 4.2920 2.1497
H -2.6935 2.9983 3.1667

Rotational constants (GHz): 0.877, 0.350, 0.273